**Calculated geometry (gas phase, Å, at the energy minimum)**

23
C9H9N3O2
H 2.759 1.532 -0.879
N 1.321 0.359 3.539
N 0.984 -0.107 5.838
H -1.452 0.704 -2.827
C -0.447 0.397 -0.965
H 0.396 -1.619 -2.425
O -0.337 -1.731 -3.035
N 1.097 0.097 4.740
C -1.551 0.085 -1.936
O -0.835 -0.396 3.154
H -2.520 0.301 -1.481
C 0.440 0.362 1.288
C -1.528 -1.383 -2.354
C 1.658 0.868 0.835
C 0.777 0.904 -1.408
C 0.197 0.057 2.718
H -2.339 -1.581 -3.052
H -1.535 -0.263 0.776
C 1.820 1.137 -0.517
H -1.673 -2.018 -1.475
H 2.460 1.051 1.534
H 0.908 1.119 -2.460
C -0.601 0.127 0.392
SMILES: [N-]=[N+]=NC(=O)c1cccc(CCO)c1

21
C6H14S
H -2.088 -1.595 0.952
C -0.031 0.523 0.295
H -1.601 1.522 1.401
H 0.093 0.888 -1.793
C -1.408 1.172 0.389
H 1.629 -1.557 -0.768
H -1.461 2.025 -0.292
C 0.189 0.018 -1.135
H -1.069 -2.818 1.716
H 0.816 1.954 1.678
H -2.196 0.476 0.106
H 2.359 -0.021 -1.215
H 1.568 -0.999 -2.443
H 1.042 2.361 -0.027
C -1.086 -2.016 0.980
H 2.027 1.097 0.723
S 0.131 -0.812 1.537
H -0.636 -0.648 -1.400
H -0.827 -2.431 0.008
C 1.513 -0.681 -1.403
C 1.034 1.542 0.693
SMILES: CCC(C)(C)SC